Electron affinities of radicals (calculated, isolated molecules, 298.15 K, ±0.03 eV)

radical: anion, electron affinity (eV)
[NH]c1ccc(CC(=O)SCc2ccco2)cc1: [NH-]c1ccc(CC(=O)SCc2ccco2)cc1, 1.967
Nc1ccc([CH]C(=O)SCc2ccco2)cc1: Nc1ccc([CH-]C(=O)SCc2ccco2)cc1, 2.195
[O]CCc1c([N+](=O)[O-])ncc2c1CNC(Cl)C2: O=[N+]([O-])c1ncc2c(c1CC[O-])CNC(Cl)C2, 2.719
[CH2]C(=O)OCC=NO: [CH2-]C(=O)OCC=NO, 1.992
CC(=O)OCC=N[O]: CC(=O)OCC=N[O-], 1.907